## Computed electron affinities of radicals (isolated molecules, 298.15 K, ±0.6 kcal/mol)

radical	anion	electron affinity (kcal/mol)
CN(C)CC(=O)Nc1cccc(C[NH])c1	CN(C)CC(=O)Nc1cccc(C[NH-])c1	26.6
CN(C)[CH]C(=O)Nc1cccc(CN)c1	CN(C)[CH-]C(=O)Nc1cccc(CN)c1	35.6
CN(C)[CH]C(=O)Nc1cccc(N(C)C)c1	CN(C)[CH-]C(=O)Nc1cccc(N(C)C)c1	35.9
CN(C)[CH]C(=O)Nc1cccc(O)c1	CN(C)[CH-]C(=O)Nc1cccc(O)c1	37.1
CN(C)[CH]C(=O)Nc1cccc(CO)c1	CN(C)[CH-]C(=O)Nc1cccc(CO)c1	39.1
CN(C)c1cccc(NC(=O)[CH]CN)c1	CN(C)c1cccc(NC(=O)[CH-]CN)c1	44.5
CN(C)[CH]C(=O)Nc1cccc(S(C)(=O)=O)c1	CN(C)[CH-]C(=O)Nc1cccc(S(C)(=O)=O)c1	45.0
CN(C)[CH]C(=O)Nc1cccc([N+](=O)[O-])c1	CN(C)[CH-]C(=O)Nc1cccc([N+](=O)[O-])c1	45.5
CN(C)c1cccc(NC(=O)[CH]Br)c1	CN(C)c1cccc(NC(=O)[CH-]Br)c1	48.7
CN(C)CC(=O)Nc1cccc(C[O])c1	CN(C)CC(=O)Nc1cccc(C[O-])c1	52.4
[CH2]S(=O)(=O)c1cccc(NC(=O)CN(C)C)c1	[CH2-]S(=O)(=O)c1cccc(NC(=O)CN(C)C)c1	52.5
CN(C)CC(=O)Nc1cccc([O])c1	CN(C)CC(=O)Nc1cccc([O-])c1	55.1
CN(C)c1cccc(NC(=O)[CH]C(F)(F)F)c1	CN(C)c1cccc(NC(=O)[CH-]C(F)(F)F)c1	62.8
CN(C)CC(=O)[N]c1cccc(N(C)C)c1	CN(C)CC(=O)[N-]c1cccc(N(C)C)c1	62.9
CN(C)c1cccc([N]C(=O)CCN)c1	CN(C)c1cccc([N-]C(=O)CCN)c1	63.1
CN(C)CC(=O)[N]c1cccc(CN)c1	CN(C)CC(=O)[N-]c1cccc(CN)c1	65.8
CN(C)c1cccc(NC(=O)[CH]C#N)c1	CN(C)c1cccc(NC(=O)[CH-]C#N)c1	66.5
CN(C)c1cccc([N]C(=O)CBr)c1	CN(C)c1cccc([N-]C(=O)CBr)c1	67.2
CN(C)CC(=O)[N]c1cccc(O)c1	CN(C)CC(=O)[N-]c1cccc(O)c1	67.6
CN(C)CC(=O)[N]c1cccc(CO)c1	CN(C)CC(=O)[N-]c1cccc(CO)c1	67.7
CN(C)c1cccc([N]C(=O)CC(F)(F)F)c1	CN(C)c1cccc([N-]C(=O)CC(F)(F)F)c1	68.4
CN(C)c1cccc([N]C(=O)CC=O)c1	CN(C)c1cccc([N-]C(=O)CC=O)c1	69.1
CN(C)c1cccc(NC(=O)[CH]C(=O)O)c1	CN(C)c1cccc(NC(=O)[CH-]C(=O)O)c1	70.3
CN(C)c1cccc([N]C(=O)CC#N)c1	CN(C)c1cccc([N-]C(=O)CC#N)c1	71.8
CN(C)c1cccc(NC(=O)[CH]C=O)c1	CN(C)c1cccc(NC(=O)[CH-]C=O)c1	72.1
CN(C)CC(=O)[N]c1cccc(S(C)(=O)=O)c1	CN(C)CC(=O)[N-]c1cccc(S(C)(=O)=O)c1	76.1
CN(C)CC(=O)[N]c1cccc([N+](=O)[O-])c1	CN(C)CC(=O)[N-]c1cccc([N+](=O)[O-])c1	76.6
CN(C)c1cccc([N]C(=O)CC(=O)O)c1	CN(C)c1cccc([N-]C(=O)CC(=O)O)c1	79.2
CN(C)c1cccc(NC(=O)CC([O])=O)c1	CN(C)c1cccc(NC(=O)CC(=O)[O-])c1	98.9